Enthalpies of homolysis, computed (gas phase, 298.15 K, some bonds left out, ±0.5 kcal/mol)

COC1CCCC(CO)C1:

{"bond": "C-O", "radicals_formed": "[CH3] + [O]C1CCCC(CO)C1", "enthalpy_of_homolysis_kcal_per_mol": 83.4}
{"bond": "C-O", "radicals_formed": "C[O] + OCC1C[CH]CCC1", "enthalpy_of_homolysis_kcal_per_mol": 86.6}
{"bond": "C-C", "radicals_formed": "COC1C[CH]CCC1 + [CH2]O", "enthalpy_of_homolysis_kcal_per_mol": 85.8}
{"bond": "C-O", "radicals_formed": "[CH2]C1CCCC(OC)C1 + [OH]", "enthalpy_of_homolysis_kcal_per_mol": 94.4}
{"bond": "C-H", "radicals_formed": "[CH2]OC1CCCC(CO)C1 + [H]", "enthalpy_of_homolysis_kcal_per_mol": 95.2}
{"bond": "C-H", "radicals_formed": "CO[C]1CCCC(CO)C1 + [H]", "enthalpy_of_homolysis_kcal_per_mol": 95.0}
{"bond": "C-H", "radicals_formed": "COC1[CH]CCC(CO)C1 + [H]", "enthalpy_of_homolysis_kcal_per_mol": 99.6}
{"bond": "C-H", "radicals_formed": "COC1C[CH]CC(CO)C1 + [H]", "enthalpy_of_homolysis_kcal_per_mol": 98.9}
{"bond": "C-H", "radicals_formed": "COC1CC[CH]C(CO)C1 + [H]", "enthalpy_of_homolysis_kcal_per_mol": 99.3}
{"bond": "C-H", "radicals_formed": "COC1CCC[C](CO)C1 + [H]", "enthalpy_of_homolysis_kcal_per_mol": 97.5}
{"bond": "C-H", "radicals_formed": "COC1CCCC([CH]O)C1 + [H]", "enthalpy_of_homolysis_kcal_per_mol": 95.3}
{"bond": "O-H", "radicals_formed": "COC1CCCC(C[O])C1 + [H]", "enthalpy_of_homolysis_kcal_per_mol": 104.5}
{"bond": "C-H", "radicals_formed": "COC1[CH]C(CO)CCC1 + [H]", "enthalpy_of_homolysis_kcal_per_mol": 99.2}

N#CC(N)C(=O)OCO:

{"bond": "C-C", "radicals_formed": "[C]#N + N[CH]C(=O)OCO", "enthalpy_of_homolysis_kcal_per_mol": 93.8}
{"bond": "C-N", "radicals_formed": "N#C[CH]C(=O)OCO + [NH2]", "enthalpy_of_homolysis_kcal_per_mol": 74.7}
{"bond": "C-C", "radicals_formed": "N#C[CH]N + O=[C]OCO", "enthalpy_of_homolysis_kcal_per_mol": 73.1}
{"bond": "C-O", "radicals_formed": "N#CC(N)[C]=O + [O]CO", "enthalpy_of_homolysis_kcal_per_mol": 99.3}
{"bond": "C-O", "radicals_formed": "[CH2]OC(=O)C(N)C#N + [OH]", "enthalpy_of_homolysis_kcal_per_mol": 100.6}
{"bond": "C-H", "radicals_formed": "N#C[C](N)C(=O)OCO + [H]", "enthalpy_of_homolysis_kcal_per_mol": 72.8}
{"bond": "N-H", "radicals_formed": "N#CC([NH])C(=O)OCO + [H]", "enthalpy_of_homolysis_kcal_per_mol": 103.1}
{"bond": "C-H", "radicals_formed": "N#CC(N)C(=O)O[CH]O + [H]", "enthalpy_of_homolysis_kcal_per_mol": 99.0}
{"bond": "O-H", "radicals_formed": "N#CC(N)C(=O)OC[O] + [H]", "enthalpy_of_homolysis_kcal_per_mol": 107.2}

C#CCC(N)CCl:

{"bond": "C-C", "radicals_formed": "[C]#C + [CH2]C(N)CCl", "enthalpy_of_homolysis_kcal_per_mol": 125.6}
{"bond": "C-C", "radicals_formed": "C#C[CH2] + N[CH]CCl", "enthalpy_of_homolysis_kcal_per_mol": 70.0}
{"bond": "C-N", "radicals_formed": "C#CC[CH]CCl + [NH2]", "enthalpy_of_homolysis_kcal_per_mol": 87.1}
{"bond": "C-C", "radicals_formed": "C#CC[CH]N + [CH2]Cl", "enthalpy_of_homolysis_kcal_per_mol": 82.9}
{"bond": "C-Cl", "radicals_formed": "C#CCC([CH2])N + [Cl]", "enthalpy_of_homolysis_kcal_per_mol": 85.6}
{"bond": "C-H", "radicals_formed": "[C]#CCC(N)CCl + [H]", "enthalpy_of_homolysis_kcal_per_mol": 133.1}
{"bond": "C-H", "radicals_formed": "C#C[CH]C(N)CCl + [H]", "enthalpy_of_homolysis_kcal_per_mol": 90.2}
{"bond": "C-H", "radicals_formed": "C#CC[C](N)CCl + [H]", "enthalpy_of_homolysis_kcal_per_mol": 89.1}
{"bond": "N-H", "radicals_formed": "C#CCC([NH])CCl + [H]", "enthalpy_of_homolysis_kcal_per_mol": 102.3}
{"bond": "C-H", "radicals_formed": "C#CCC(N)[CH]Cl + [H]", "enthalpy_of_homolysis_kcal_per_mol": 98.5}

OCCc1nn[nH]n1:

{"bond": "C-O", "radicals_formed": "[OH] + [CH2]Cc1nn[nH]n1", "enthalpy_of_homolysis_kcal_per_mol": 96.9}
{"bond": "C-C", "radicals_formed": "[CH2]O + [CH2]c1nn[nH]n1", "enthalpy_of_homolysis_kcal_per_mol": 80.6}
{"bond": "C-C", "radicals_formed": "[CH2]CO + [c]1nn[nH]n1", "enthalpy_of_homolysis_kcal_per_mol": 116.9}
{"bond": "O-H", "radicals_formed": "[O]CCc1nn[nH]n1 + [H]", "enthalpy_of_homolysis_kcal_per_mol": 107.4}
{"bond": "C-H", "radicals_formed": "O[CH]Cc1nn[nH]n1 + [H]", "enthalpy_of_homolysis_kcal_per_mol": 94.9}
{"bond": "C-H", "radicals_formed": "OC[CH]c1nn[nH]n1 + [H]", "enthalpy_of_homolysis_kcal_per_mol": 93.2}
{"bond": "N-H", "radicals_formed": "OCCC1=N[N]N=N1 + [H]", "enthalpy_of_homolysis_kcal_per_mol": 110.2}

NCc1ccsn1:

{"bond": "C-N", "radicals_formed": "[NH2] + [CH2]c1ccsn1", "enthalpy_of_homolysis_kcal_per_mol": 75.1}
{"bond": "C-C", "radicals_formed": "[CH2]N + [c]1ccsn1", "enthalpy_of_homolysis_kcal_per_mol": 95.6}
{"bond": "N-H", "radicals_formed": "[NH]Cc1ccsn1 + [H]", "enthalpy_of_homolysis_kcal_per_mol": 100.1}
{"bond": "C-H", "radicals_formed": "N[CH]c1ccsn1 + [H]", "enthalpy_of_homolysis_kcal_per_mol": 78.2}
{"bond": "C-H", "radicals_formed": "NCc1[c]csn1 + [H]", "enthalpy_of_homolysis_kcal_per_mol": 116.2}
{"bond": "C-H", "radicals_formed": "NCc1c[c]sn1 + [H]", "enthalpy_of_homolysis_kcal_per_mol": 116.4}

CS(=O)(=O)CC=CCl:

{"bond": "C-S", "radicals_formed": "[CH3] + O=[S](=O)CC=CCl", "enthalpy_of_homolysis_kcal_per_mol": 73.1}
{"bond": "C-S", "radicals_formed": "C[S](=O)=O + [CH2]C=CCl", "enthalpy_of_homolysis_kcal_per_mol": 56.9}
{"bond": "C-C", "radicals_formed": "[CH2]S(C)(=O)=O + [CH]=CCl", "enthalpy_of_homolysis_kcal_per_mol": 106.1}
{"bond": "C-Cl", "radicals_formed": "[CH]=CCS(C)(=O)=O + [Cl]", "enthalpy_of_homolysis_kcal_per_mol": 96.0}
{"bond": "C-H", "radicals_formed": "[CH2]S(=O)(=O)CC=CCl + [H]", "enthalpy_of_homolysis_kcal_per_mol": 104.7}
{"bond": "C-H", "radicals_formed": "CS(=O)(=O)[CH]C=CCl + [H]", "enthalpy_of_homolysis_kcal_per_mol": 87.2}
{"bond": "C-H", "radicals_formed": "CS(=O)(=O)C[C]=CCl + [H]", "enthalpy_of_homolysis_kcal_per_mol": 111.3}
{"bond": "C-H", "radicals_formed": "CS(=O)(=O)CC=[C]Cl + [H]", "enthalpy_of_homolysis_kcal_per_mol": 109.9}